# Conformers (calculated, isolated molecules, atoms numbered as in the SMILES, hydrogens last, ±0.4 kJ/mol)

## CC[C@@H]1CCCC[C@@H]1N(C)C

conformer: shape, relative energy (kJ/mol)
1: C1-C2-C3-C4 -61°; C7-C8-N9-C10 57°; C2 on C3 axial; N9 on C8 equatorial, 0.00
2: C1-C2-C3-C4 -147°; C7-C8-N9-C10 47°; C2 on C3 axial; N9 on C8 equatorial, 6.14
3: C1-C2-C3-C4 -56°; C7-C8-N9-C10 -32°; C2 on C3 axial; N9 on C8 equatorial, 9.91
4: C1-C2-C3-C4 -52°; C7-C8-N9-C10 178°; C2 on C3 axial; N9 on C8 equatorial, 11.29
5: C1-C2-C3-C4 -145°; C7-C8-N9-C10 -36°; C2 on C3 axial; N9 on C8 equatorial, 14.38

## CC[C@@H]1CCCC[C@@H]1OC(C)=O

1: C1-C2-C3-C4 -177°; C7-C8-O9-C10 84°; C8-O9-C10-C11 -180°; C2 on C3 equatorial; O9 on C8 axial, 0.00
2: C1-C2-C3-C4 -65°; C7-C8-O9-C10 84°; C8-O9-C10-C11 180°; C2 on C3 equatorial; O9 on C8 axial, 1.84
3: C1-C2-C3-C4 -62°; C7-C8-O9-C10 156°; C8-O9-C10-C11 179°; C2 on C3 axial; O9 on C8 equatorial, 6.80
4: C1-C2-C3-C4 55°; C7-C8-O9-C10 84°; C8-O9-C10-C11 -180°; C2 on C3 equatorial; O9 on C8 axial, 9.60
5: C1-C2-C3-C4 -147°; C7-C8-O9-C10 82°; C8-O9-C10-C11 -179°; C2 on C3 axial; O9 on C8 equatorial, 11.79

## CC[C@@H]1CCCC[C@H]1OC(C)=O

1: C1-C2-C3-C4 -63°; C7-C8-O9-C10 -84°; C8-O9-C10-C11 179°; C2 on C3 equatorial; O9 on C8 equatorial, 0.00
2: C1-C2-C3-C4 66°; C7-C8-O9-C10 -84°; C8-O9-C10-C11 179°; C2 on C3 equatorial; O9 on C8 equatorial, 1.26
3: C1-C2-C3-C4 -149°; C7-C8-O9-C10 -83°; C8-O9-C10-C11 180°; C2 on C3 equatorial; O9 on C8 equatorial, 5.26
4: C1-C2-C3-C4 -64°; C7-C8-O9-C10 67°; C8-O9-C10-C11 178°; C2 on C3 equatorial; O9 on C8 equatorial, 10.71
5: C1-C2-C3-C4 -167°; C7-C8-O9-C10 66°; C8-O9-C10-C11 180°; C2 on C3 equatorial; O9 on C8 equatorial, 14.89